**Conformers of CO/C(CCF)=N/C[N+](=O)[O-], calculated (isolated molecules, atoms numbered as in the SMILES, hydrogens last, ±0.1 kcal/mol)**

conformer: shape | relative energy (kcal/mol)
- 1: C1-O2-C3-C4 178°; O2-C3-C4-C5 -80°; C3-C4-C5-F6 -65°; C3-N7-C8-N9 85°; N7-C8-N9-O10 150° | 0.00
- 2: C1-O2-C3-C4 -179°; O2-C3-C4-C5 59°; C3-C4-C5-F6 -179°; C3-N7-C8-N9 82°; N7-C8-N9-O10 -33° | 0.79
- 3: C1-O2-C3-C4 180°; O2-C3-C4-C5 -17°; C3-C4-C5-F6 -178°; C3-N7-C8-N9 -88°; N7-C8-N9-O10 -149° | 1.70
- 4: C1-O2-C3-C4 -177°; O2-C3-C4-C5 102°; C3-C4-C5-F6 84°; C3-N7-C8-N9 100°; N7-C8-N9-O10 -20° | 1.91